**Conformers (calculated, isolated molecules, atoms numbered as in the SMILES, hydrogens last, from a machine-learned potential, ±0.004 eV)**

N#C[C@@H](O)CC1(OC(F)(F)F)CCCCC1:

| conformer | shape | energy above the lowest (eV) |
| --- | --- | --- |
| 1 | C2-C3-O4-H18 -62°; C2-C3-C5-C6 163°; C3-C5-C6-O7 -44°; C5-C6-O7-C8 -70°; C6-O7-C8-F9 167°; C5 on C6 equatorial; O7 on C6 axial | 0.000 |
| 2 | C2-C3-O4-H18 -61°; C2-C3-C5-C6 160°; C3-C5-C6-O7 -51°; C5-C6-O7-C8 -81°; C6-O7-C8-F9 -74°; C5 on C6 axial; O7 on C6 equatorial | 0.012 |
| 3 | C2-C3-O4-H18 -60°; C2-C3-C5-C6 158°; C3-C5-C6-O7 -65°; C5-C6-O7-C8 156°; C6-O7-C8-F9 49°; C5 on C6 axial; O7 on C6 equatorial | 0.012 |
| 4 | C2-C3-O4-H18 52°; C2-C3-C5-C6 158°; C3-C5-C6-O7 -53°; C5-C6-O7-C8 -82°; C6-O7-C8-F9 48°; C5 on C6 axial; O7 on C6 equatorial | 0.050 |
| 5 | C2-C3-O4-H18 69°; C2-C3-C5-C6 164°; C3-C5-C6-O7 51°; C5-C6-O7-C8 72°; C6-O7-C8-F9 -162°; C5 on C6 equatorial; O7 on C6 axial | 0.071 |

N#C[C@@H](O)CCOc1occ(Cl)c1Br:

| conformer | shape | energy above the lowest (eV) |
| --- | --- | --- |
| 1 | C2-C3-O4-H16 71°; C2-C3-C5-C6 -51°; C3-C5-C6-O7 -59°; C5-C6-O7-C8 164°; C6-O7-C8-O9 59° | 0.000 |
| 2 | C2-C3-O4-H16 -81°; C2-C3-C5-C6 180°; C3-C5-C6-O7 -59°; C5-C6-O7-C8 143°; C6-O7-C8-O9 68° | 0.018 |
| 3 | C2-C3-O4-H16 75°; C2-C3-C5-C6 -51°; C3-C5-C6-O7 -59°; C5-C6-O7-C8 176°; C6-O7-C8-O9 -102° | 0.024 |
| 4 | C2-C3-O4-H16 -63°; C2-C3-C5-C6 177°; C3-C5-C6-O7 -63°; C5-C6-O7-C8 149°; C6-O7-C8-O9 -130° | 0.072 |
| 5 | C2-C3-O4-H16 59°; C2-C3-C5-C6 60°; C3-C5-C6-O7 61°; C5-C6-O7-C8 -163°; C6-O7-C8-O9 -71° | 0.077 |

N#C[C@@H]([P@](CF)c1cc(NCc2nc[nH]n2)ns1)C(F)(F)C#N:

| conformer | shape | energy above the lowest (eV) |
| --- | --- | --- |
| 1 | C2-C3-P4-C5 -56°; C3-P4-C5-F6 -47°; C3-P4-C7-C8 -119°; C8-C9-N10-C11 168°; C9-N10-C11-C12 -171° | 0.000 |
| 2 | C2-C3-P4-C5 -63°; C3-P4-C5-F6 -48°; C3-P4-C7-C8 -118°; C8-C9-N10-C11 -165°; C9-N10-C11-C12 71° | 0.042 |
| 3 | C2-C3-P4-C5 -54°; C3-P4-C5-F6 -46°; C3-P4-C7-C8 54°; C8-C9-N10-C11 -160°; C9-N10-C11-C12 68° | 0.074 |
| 4 | C2-C3-P4-C5 30°; C3-P4-C5-F6 -178°; C3-P4-C7-C8 67°; C8-C9-N10-C11 25°; C9-N10-C11-C12 56° | 0.107 |
| 5 | C2-C3-P4-C5 -54°; C3-P4-C5-F6 -46°; C3-P4-C7-C8 50°; C8-C9-N10-C11 18°; C9-N10-C11-C12 169° | 0.137 |

N#C[C@@H](S)N(/C=N/c1nnc[nH]1)c1ncon1:

| conformer | shape | energy above the lowest (eV) |
| --- | --- | --- |
| 1 | C2-C3-S4-H19 59°; C2-C3-N5-C6 -58°; C3-N5-C6-N7 2°; C6-N7-C8-N9 21°; C3-N5-C13-N14 178° | 0.000 |
| 2 | C2-C3-S4-H19 55°; C2-C3-N5-C6 125°; C3-N5-C6-N7 -3°; C6-N7-C8-N9 -6°; C3-N5-C13-N14 178° | 0.009 |
| 3 | C2-C3-S4-H19 55°; C2-C3-N5-C6 128°; C3-N5-C6-N7 -4°; C6-N7-C8-N9 -5°; C3-N5-C13-N14 -6° | 0.052 |
| 4 | C2-C3-S4-H19 -148°; C2-C3-N5-C6 134°; C3-N5-C6-N7 -5°; C6-N7-C8-N9 -11°; C3-N5-C13-N14 -179° | 0.092 |

N#C[C@@H](SCOCN)C(=O)c1ncsn1:

| conformer | shape | energy above the lowest (eV) |
| --- | --- | --- |
| 1 | C2-C3-S4-C5 72°; C3-S4-C5-O6 75°; S4-C5-O6-C7 -152°; C5-O6-C7-N8 172°; O6-C7-N8-H21 -59° | 0.000 |
| 2 | C2-C3-S4-C5 67°; C3-S4-C5-O6 73°; S4-C5-O6-C7 -149°; C5-O6-C7-N8 169°; O6-C7-N8-H21 -60° | 0.015 |
| 3 | C2-C3-S4-C5 59°; C3-S4-C5-O6 -71°; S4-C5-O6-C7 132°; C5-O6-C7-N8 -167°; O6-C7-N8-H21 -59° | 0.090 |
| 4 | C2-C3-S4-C5 179°; C3-S4-C5-O6 -73°; S4-C5-O6-C7 155°; C5-O6-C7-N8 -171°; O6-C7-N8-H21 -61° | 0.122 |
| 5 | C2-C3-S4-C5 74°; C3-S4-C5-O6 78°; S4-C5-O6-C7 -154°; C5-O6-C7-N8 174°; O6-C7-N8-H21 -76° | 0.153 |

N#C[C@@H](c1ccc(C(=O)c2nc(O)co2)nc1)N1CCCCCC1:

| conformer | shape | energy above the lowest (eV) |
| --- | --- | --- |
| 1 | C2-C3-C4-C5 7°; C6-C7-C8-O9 30°; C7-C8-C10-N11 25°; N11-C12-O13-H28 -2°; C2-C3-N18-C19 -63° | 0.000 |
| 2 | C2-C3-C4-C5 -176°; C6-C7-C8-O9 -24°; C7-C8-C10-N11 155°; N11-C12-O13-H28 1°; C2-C3-N18-C19 66° | 0.002 |
| 3 | C2-C3-C4-C5 7°; C6-C7-C8-O9 -142°; C7-C8-C10-N11 11°; N11-C12-O13-H28 2°; C2-C3-N18-C19 66° | 0.027 |
| 4 | C2-C3-C4-C5 -173°; C6-C7-C8-O9 -23°; C7-C8-C10-N11 153°; N11-C12-O13-H28 1°; C2-C3-N18-C19 -63° | 0.034 |